Molecules in contact (calculated, gas phase, best geometry found, against the relaxed molecules far apart, ±0.4 kJ/mol):

pair                                              energy gained on contact (kJ/mol)  closest contact
C/C=C/C with OC=O                                 23.9                               C···H 2.28 Å
C#CC[C@@H](O)[SiH3] with acetone (CC(C)=O)        25.0                               H···O 1.92 Å
O=C(O)C1CC1 with methylamine (CN)                 51.5                               H···N 1.72 Å
[SiH3]CP with methane (C)                         5.8                                H···H 2.61 Å
hydrogen sulfide (S) with ethylene glycol (OCCO)  16.4                               H···O 2.15 Å
glyoxal (O=CC=O) with acetamide (CC(N)=O)         28.2                               O···H 2.48 Å
CC(=N)B(O)O with pyridine (c1ccncc1)              33.7                               H···N 1.81 Å
NCC[P@@H]CO with pyridine (c1ccncc1)              9.0                                H···N 2.32 Å

17
C/C=C/C and OC=O, energy gained on contact 23.9 kJ/mol
C 0.28 1.23 -1.65
C 0.84 0.40 -0.54
C 0.84 -0.94 -0.51
C 1.40 -1.76 0.60
H 1.06 1.86 -2.08
H -0.50 1.89 -1.27
H -0.13 0.61 -2.44
H 1.27 0.94 0.30
H 0.41 -1.47 -1.35
H 1.80 -1.13 1.40
H 0.64 -2.42 1.03
H 2.21 -2.40 0.24
O -1.85 -0.31 1.14
C -2.28 0.92 1.42
O -1.77 1.94 1.06
H -1.04 -0.23 0.60
H -3.19 0.87 2.04

24
C#CC[C@@H](O)[SiH3] and CC(C)=O, energy gained on contact 25.0 kJ/mol
C -0.31 -3.29 -0.18
C -1.28 -2.58 -0.14
C -2.40 -1.64 -0.07
C -1.93 -0.25 0.41
O -0.99 0.32 -0.50
Si -3.35 0.98 0.52
H 0.54 -3.93 -0.23
H -3.16 -2.02 0.62
H -2.86 -1.54 -1.05
H -1.48 -0.37 1.40
H -0.15 -0.15 -0.42
H -3.95 1.17 -0.81
H -4.38 0.46 1.45
H -2.85 2.27 1.03
C 3.96 0.41 -0.05
C 2.47 0.55 -0.21
C 1.93 1.95 -0.35
O 1.74 -0.42 -0.23
H 4.22 -0.64 0.09
H 4.46 0.80 -0.93
H 4.30 1.00 0.81
H 2.19 2.52 0.54
H 0.86 1.94 -0.49
H 2.42 2.44 -1.20

19
O=C(O)C1CC1 and CN, energy gained on contact 51.5 kJ/mol
O -0.54 -0.01 0.78
C 0.12 -0.62 -0.04
O 1.30 -0.21 -0.49
C -0.31 -1.90 -0.65
C -1.11 -2.83 0.23
C -1.80 -2.09 -0.85
H 1.51 0.65 -0.02
H 0.36 -2.33 -1.37
H -1.27 -2.50 1.25
H -0.93 -3.89 0.10
H -2.10 -2.63 -1.74
H -2.42 -1.25 -0.56
C 0.73 3.10 0.08
N 1.54 2.14 0.84
H -0.17 2.59 -0.26
H 0.44 3.98 0.65
H 1.29 3.42 -0.80
H 1.00 1.80 1.63
H 2.37 2.58 1.21